Bond lengths and angles (computed, gas phase, atoms numbered as in the SMILES, hydrogens last):

**CC[C@H]1C[C@@H](P(C)C)[C@](C=O)([C@@](N)(OC(F)(F)F)[C@H](N)O)S1**

bond	length (Å)
C1-C2	1.524
C2-C3	1.521
C3-C4	1.520
C4-C5	1.541
C5-P6	1.873
P6-C7	1.838
P6-C8	1.838
C5-C9	1.567
C9-C10	1.523
C10=O11	1.208
C9-C12	1.563
C12-N13	1.423
C12-O14	1.467
O14-C15	1.336
C15-F16	1.332
C15-F17	1.328
C15-F18	1.344
C12-C19	1.564
C19-N20	1.440
C19-O21	1.413
C9-S22	1.832
S22-C3	1.815
C1-H23	1.090
C1-H24	1.089
C1-H25	1.089
C2-H26	1.092
C2-H27	1.092
C3-H28	1.090
C4-H29	1.096
C4-H30	1.091
C5-H31	1.089
C7-H32	1.092
C7-H33	1.088
C7-H34	1.090
C8-H35	1.089
C8-H36	1.090
C8-H37	1.089
C10-H38	1.101
N13-H39	1.012
N13-H40	1.010
C19-H41	1.086
N20-H42	1.012
N20-H43	1.011
O21-H44	0.962

angle	value (degrees)
C1-C2-C3	111.9
C2-C3-C4	114.4
C2-C3-S22	110.1
C4-C3-S22	103.6
C3-C4-C5	110.5
C4-C5-P6	106.5
C4-C5-C9	110.0
P6-C5-C9	116.3
C5-P6-C7	96.9
C5-P6-C8	103.0
C7-P6-C8	97.9
C5-C9-C10	112.3
C5-C9-C12	114.3
C5-C9-S22	106.1

**CCC[Si](C)(C)[C@]1(Br)[C@@H](N)[C@H]1SC1CCCC1**

bond	length (Å)
C1-C2	1.522
C2-C3	1.531
C3-Si4	1.869
Si4-C5	1.872
Si4-C6	1.863
Si4-C7	1.874
C7-Br8	1.929
C7-C9	1.529
C9-N10	1.427
C9-C11	1.504
C11-S12	1.775
S12-C13	1.810
C13-C14	1.527
C14-C15	1.526
C15-C16	1.534
C16-C17	1.547
C11-C7	1.521
C17-C13	1.541
C1-H18	1.090
C1-H19	1.090
C1-H20	1.090
C2-H21	1.094
C2-H22	1.093
C3-H23	1.096
C3-H24	1.094
C5-H25	1.091
C5-H26	1.092
C5-H27	1.091
C6-H28	1.091
C6-H29	1.091
C6-H30	1.090
C9-H31	1.083
N10-H32	1.014
N10-H33	1.012
C11-H34	1.083
C13-H35	1.092
C14-H36	1.093
C14-H37	1.089
C15-H38	1.089
C15-H39	1.092
C16-H40	1.088
C16-H41	1.090
C17-H42	1.091
C17-H43	1.088

angle	value (degrees)
C1-C2-C3	112.6
C2-C3-Si4	114.1
C3-Si4-C5	110.1
C3-Si4-C6	111.6
C3-Si4-C7	108.4
C5-Si4-C6	110.0
C5-Si4-C7	107.6
C6-Si4-C7	109.1
Si4-C7-Br8	111.2
Si4-C7-C9	122.9
Si4-C7-C11	120.4
Br8-C7-C9	116.4
Br8-C7-C11	118.1
C9-C7-C11	59.1

**CCC[Si](C)(C)[C@]1(Br)[C@@H](N)[C@@H]1SC1CCCC1**

bond	length (Å)
C1-C2	1.523
C2-C3	1.532
C3-Si4	1.877
Si4-C5	1.869
Si4-C6	1.864
Si4-C7	1.890
C7-Br8	1.937
C7-C9	1.527
C9-N10	1.430
C9-C11	1.492
C11-S12	1.780
S12-C13	1.806
C13-C14	1.532
C14-C15	1.548
C15-C16	1.543
C16-C17	1.528
C11-C7	1.524
C17-C13	1.524
C1-H18	1.090
C1-H19	1.091
C1-H20	1.089
C2-H21	1.092
C2-H22	1.092
C3-H23	1.096
C3-H24	1.093
C5-H25	1.092
C5-H26	1.091
C5-H27	1.088
C6-H28	1.091
C6-H29	1.091
C6-H30	1.090
C9-H31	1.084
N10-H32	1.013
N10-H33	1.013
C11-H34	1.084
C13-H35	1.093
C14-H36	1.091
C14-H37	1.088
C15-H38	1.088
C15-H39	1.089
C16-H40	1.088
C16-H41	1.091
C17-H42	1.093
C17-H43	1.089

angle	value (degrees)
C1-C2-C3	113.4
C2-C3-Si4	116.9
C3-Si4-C5	108.3
C3-Si4-C6	109.1
C3-Si4-C7	110.8
C5-Si4-C6	111.6
C5-Si4-C7	109.6
C6-Si4-C7	107.4
Si4-C7-Br8	112.2
Si4-C7-C9	123.6
Si4-C7-C11	125.0
Br8-C7-C9	115.3
Br8-C7-C11	112.3
C9-C7-C11	58.6

**CCC[Si](C)(C)[C@@]1(Br)[C@@H](N)[C@H]1SC1CCCC1**

bond	length (Å)
C1-C2	1.523
C2-C3	1.530
C3-Si4	1.875
Si4-C5	1.863
Si4-C6	1.866
Si4-C7	1.894
C7-Br8	1.949
C7-C9	1.516
C9-N10	1.434
C9-C11	1.499
C11-S12	1.782
S12-C13	1.805
C13-C14	1.533
C14-C15	1.548
C15-C16	1.543
C16-C17	1.528
C11-C7	1.513
C17-C13	1.524
C1-H18	1.090
C1-H19	1.090
C1-H20	1.090
C2-H21	1.094
C2-H22	1.094
C3-H23	1.096
C3-H24	1.094
C5-H25	1.088
C5-H26	1.088
C5-H27	1.093
C6-H28	1.092
C6-H29	1.090
C6-H30	1.090
C9-H31	1.086
N10-H32	1.011
N10-H33	1.012
C11-H34	1.083
C13-H35	1.094
C14-H36	1.092
C14-H37	1.088
C15-H38	1.089
C15-H39	1.088
C16-H40	1.091
C16-H41	1.088
C17-H42	1.093
C17-H43	1.090

angle	value (degrees)
C1-C2-C3	112.6
C2-C3-Si4	114.8
C3-Si4-C5	109.0
C3-Si4-C6	110.1
C3-Si4-C7	105.9
C5-Si4-C6	109.2
C5-Si4-C7	114.6
C6-Si4-C7	107.9
Si4-C7-Br8	109.2
Si4-C7-C9	126.3
Si4-C7-C11	129.4
Br8-C7-C9	112.4
Br8-C7-C11	112.2
C9-C7-C11	59.3

**CS(=O)(=O)CC(=C=O)C(F)(F)F**

bond	length (Å)
C1-S2	1.763
S2=O3	1.431
S2=O4	1.436
S2-C5	1.788
C5-C6	1.498
C6=C7	1.327
C7=O8	1.150
C6-C9	1.483
C9-F10	1.339
C9-F11	1.346
C9-F12	1.334
C1-H13	1.088
C1-H14	1.086
C1-H15	1.086
C5-H16	1.090
C5-H17	1.088

angle	value (degrees)
C1-S2-O3	108.8
C1-S2-O4	108.3
C1-S2-C5	104.7
O3-S2-O4	120.5
O3-S2-C5	107.3
O4-S2-C5	106.1
S2-C5-C6	113.0
C5-C6-C7	122.5
C5-C6-C9	119.8
C7-C6-C9	117.6
C6-C7-O8	179.0
C6-C9-F10	112.0
C6-C9-F11	111.6
C6-C9-F12	111.8

**C[S@](=O)[C@H](Br)Cc1ccccc1**

bond	length (Å)
C1-S2	1.796
S2=O3	1.484
S2-C4	1.827
C4-Br5	1.940
C4-C6	1.525
C6-C7	1.506
C7:C8	1.394
C8:C9	1.390
C9:C10	1.390
C10:C11	1.390
C11:C12	1.390
C12:C7	1.396
C1-H13	1.087
C1-H14	1.088
C1-H15	1.087
C4-H16	1.089
C6-H17	1.092
C6-H18	1.090
C8-H19	1.082
C9-H20	1.081
C10-H21	1.081
C11-H22	1.081
C12-H23	1.083

angle	value (degrees)
C1-S2-O3	105.9
C1-S2-C4	96.6
O3-S2-C4	104.5
S2-C4-Br5	108.0
S2-C4-C6	110.7
Br5-C4-C6	112.8
C4-C6-C7	115.3
C6-C7-C8	120.6
C6-C7-C12	120.4
C8-C7-C12	119.0
C7-C8-C9	120.6
C8-C9-C10	120.0
C9-C10-C11	119.7
C10-C11-C12	120.2